**Acidities (computed, gas phase, 298.15 K, machine-learned potential, ±0.02 eV)**

CS(=O)(=O)CNCBr:

ion formed,atom,deprotonation enthalpy (eV)
[CH2-]S(=O)(=O)CNCBr,C,15.415

CS(=O)(=O)CNCC#N:

ion formed,atom,deprotonation enthalpy (eV)
CS(=O)(=O)C[N-]CC#N,N,15.268
[CH2-]S(=O)(=O)CNCC#N,C,15.396
CS(=O)(=O)[CH-]NCC#N,C,15.504
CS(=O)(=O)CN[CH-]C#N,C,15.647

CS(=O)(=O)CNCC(=O)O:

ion formed,atom,deprotonation enthalpy (eV)
CS(=O)(=O)CNCC(=O)[O-],O,14.437
[CH2-]S(=O)(=O)CNCC(=O)O,C,15.308
CS(=O)(=O)CN[CH-]C(=O)O,C,15.438
CS(=O)(=O)[CH-]NCC(=O)O,C,15.446

CS(=O)(=O)CNCC(F)(F)F:

ion formed,atom,deprotonation enthalpy (eV)
CS(=O)(=O)C[N-]CC(F)(F)F,N,15.345
[CH2-]S(=O)(=O)CNCC(F)(F)F,C,15.399
CS(=O)(=O)[CH-]NCC(F)(F)F,C,15.618